# Computed isomers (isolated molecules, 298.15 K)

## C11H13NO2S (±0.2 kcal/mol)

isomer: ΔH relative to the lowest isomer listed (kcal/mol)
C=C[C@H](N/C=C\OC(C)=O)c1cccs1: 0.0
C=C[C@H](N/C=C/OC(C)=O)c1cccs1: 2.3

## C13H21N3O2S (±0.3 kcal/mol)

C=CCO[C@H](c1nnsc1OCC)[C@H]1CCCCN1: 0.0
C=CCO[C@H](c1nnsc1OCC)[C@@H]1CCCCN1: 0.0

## C12H17N5O5 (±0.9 kcal/mol)

CC(=O)NCO[C@]1(O)C[C@@H](COC(N)=O)c2cncnc2N1: 0.0
CN1C[C@H](OC(=O)c2nc(NO)ccc2/C=N/O)C[C@@H]1NO: 146.3

## C13H14ClNO (±0.3 kcal/mol)

CC#CC/C(=N\Cc1ccc(Cl)cc1)OC: 0.0
CC#CC/C(=N/Cc1ccc(Cl)cc1)OC: 4.9